## Bonds broken and formed, calculated (isolated molecules, 298.15 K, bond dissociation enthalpies in kcal/mol, from a machine-learned potential, ±0.5 kcal/mol)

NCc1cc(F)no1 + Br → NCc1cc(Br)no1 + F
Broken: C-F in NCc1cc(F)no1 127.3, Br-H in Br 87.2
Formed: C-Br in NCc1cc(Br)no1 83.0, F-H in F 136.3
ΔH = 214.5 - 219.3 = -4.8 kcal/mol